Calculated enthalpies of isomers of C19H25N3OS (gas phase, 298.15 K, ±1.4 kJ/mol):

isomer: relative enthalpy (kJ/mol)
c1cc2c[nH]cc2nc1CO[C@H]1NCC[C@H]2S[C@@H]3CCCC[C@@H]3[C@H]21: 0
c1cc2c[nH]cc2nc1CO[C@H]1NCC[C@H]2S[C@@H]3CCCC[C@H]3[C@H]21: 7
c1cc2c[nH]cc2nc1CO[C@H]1NCC[C@H]2S[C@H]3CCCC[C@H]3[C@@H]21: 9
c1cc2c[nH]cc2nc1CO[C@H]1NCC[C@H]2S[C@H]3CCCC[C@@H]3[C@@H]21: 37